Computed forces (eV/Å, ±0.009) and positions (Å), a distorted molecule. Atoms in the order of the SMILES, hydrogens last

## Cl[C@H](CCOc1ccccc1)c1ccncc1

Energy above the relaxed shape: 0.248 eV

Forces:
Cl1 -0.038 -0.039 -0.033
C2 -0.198 -0.189 -0.010
C3 -0.203 -0.632 -0.652
C4 -0.252 3.334 4.976
O5 -0.167 -0.030 -0.910
C6 0.078 -0.053 0.035
C7 -0.010 -0.034 0.024
C8 -0.002 0.008 -0.015
C9 -0.028 -0.020 0.019
C10 0.011 0.017 0.007
C11 -0.053 0.012 0.003
C12 -0.028 0.008 -0.013
C13 -0.005 -0.001 -0.001
C14 0.007 -0.021 -0.002
N15 0.006 0.012 0.004
C16 0.011 -0.028 0.005
C17 0.001 -0.008 0.007
H18 0.007 -0.004 0.011
H19 0.049 0.092 0.009
H20 0.074 0.074 -0.018
H21 0.080 -1.910 -2.892
H22 0.653 -0.597 -0.541
H23 -0.008 -0.007 0.001
H24 0.008 -0.003 0.005
H25 0.010 0.003 -0.004
H26 -0.006 -0.007 -0.001
H27 0.010 -0.005 0.002
H28 -0.004 -0.001 0.002
H29 0.003 0.002 -0.001
H30 -0.005 0.022 -0.012
H31 -0.003 0.001 -0.001

Positions:
Cl1 3.367 2.727 -0.124
C2 1.997 1.569 -0.040
C3 1.932 0.802 -1.358
C4 0.808 -0.257 -1.442
O5 1.018 -1.080 -0.265
C6 0.059 -2.016 -0.011
C7 -1.091 -2.188 -0.775
C8 -2.007 -3.175 -0.412
C9 -1.784 -3.985 0.690
C10 -0.625 -3.807 1.445
C11 0.294 -2.830 1.099
C12 0.709 2.275 0.275
C13 -0.180 1.712 1.183
C14 -1.408 2.332 1.397
N15 -1.794 3.448 0.778
C16 -0.928 3.983 -0.089
C17 0.319 3.442 -0.375
H18 2.242 0.887 0.768
H19 2.886 0.299 -1.519
H20 1.779 1.506 -2.176
H21 0.813 -0.778 -2.301
H22 -0.162 0.287 -1.269
H23 -1.286 -1.572 -1.638
H24 -2.902 -3.303 -1.006
H25 -2.501 -4.746 0.963
H26 -0.436 -4.432 2.306
H27 1.198 -2.679 1.671
H28 0.070 0.801 1.709
H29 -2.114 1.907 2.099
H30 -1.250 4.891 -0.580
H31 0.979 3.933 -1.076